**Calculated reaction thermochemistry (gas phase, 298.15 K, ±2 to 5 kJ/mol)**

reaction,type,reaction enthalpy (kJ/mol),Gibbs energy of reaction (kJ/mol)
COCC1C=CC(P(C)C)C=C1 + ClCl → COCC1C=CC(P(C)CCl)C=C1 + Cl,chlorination of a saturated carbon,-112.9,-108.8
COCC1C=CC(P(C)C)C=C1 + O → COCC1C=CC(P(C)C)C(O)C1,addition of water to the C=C bond,-37.7,12.7
C=CC1CC(C(C)(C)C)C(=O)O1 + O → CC(O)C1CC(C(C)(C)C)C(=O)O1,addition of water to the C=C bond,-62.5,-14.8
C=CC1CC(C(C)(C)C)C(=O)O1 + ClCl → C=CC1(Cl)CC(C(C)(C)C)C(=O)O1 + Cl,chlorination of a saturated carbon,-134.2,-131.4
O=C(O)CC(=O)NCBr + Cl → O=C(O)CC(=O)NCCl + Br,exchange of bromine for chlorine,9.4,8.4
O=C(O)CC(=O)NCBr + C → CCC(=O)O + O=CNCBr,exchange of groups with methane,39.2,27.4
CC(=O)NC=C=CCl + Cl → CC(=O)NC=CC(Cl)Cl,addition of hydrogen chloride to the C=C bond,-122.5,-78.3
CC(=O)NC=C=CCl + [H][H] → CC(=O)NCC=CCl,hydrogenation of the C=C bond,-179.3,-143.5
CP(C)c1nccnc1C(=O)Nc1ccnnn1 + O[N+](=O)[O-] → CP(C)c1ncc([N+](=O)[O-])nc1C(=O)Nc1ccnnn1 + O,nitration of the aromatic ring with nitric acid,-105.0,-99.2
CP(C)c1nccnc1C(=O)Nc1ccnnn1 + ClCl → CP(CCl)c1nccnc1C(=O)Nc1ccnnn1 + Cl,chlorination of a saturated carbon,-109.4,-105.4
O=C1NC(C2CO2)C1Cl + O → O=C1NC(C2CO2)C1O + Cl,exchange of chlorine for hydroxyl,14.8,14.4
O=C1NC(C2CO2)C1Cl + ClCl → O=C1NC(Cl)(C2CO2)C1Cl + Cl,chlorination of a saturated carbon,-128.3,-125.1